# Computed bond lengths and angles (isolated molecules, atoms numbered as in the SMILES, hydrogens last)

## Cc1ccc(/C=C\C=C\F)cc1

| bond | length (Å) |
| --- | --- |
| C1-C2 | 1.502 |
| C2:C3 | 1.395 |
| C3:C4 | 1.388 |
| C4:C5 | 1.399 |
| C5-C6 | 1.470 |
| C6=C7 | 1.346 |
| C7-C8 | 1.451 |
| C8=C9 | 1.331 |
| C9-F10 | 1.340 |
| C5:C11 | 1.397 |
| C11:C12 | 1.389 |
| C12:C2 | 1.394 |

| angle | value (degrees) |
| --- | --- |
| C1-C2-C3 | 120.8 |
| C1-C2-C12 | 121.3 |
| C3-C2-C12 | 118.0 |
| C2-C3-C4 | 121.2 |
| C3-C4-C5 | 120.8 |
| C4-C5-C6 | 122.6 |
| C4-C5-C11 | 117.9 |
| C6-C5-C11 | 119.4 |
| C5-C6-C7 | 127.2 |
| C6-C7-C8 | 126.5 |
| C7-C8-C9 | 121.0 |
| C8-C9-F10 | 121.5 |
| C5-C11-C12 | 121.1 |
| C11-C12-C2 | 121.0 |

## Cc1ccc(/C=C/C=C\Oc2ccccc2)cc1

| bond | length (Å) |
| --- | --- |
| C1-C2 | 1.502 |
| C2:C3 | 1.399 |
| C3:C4 | 1.384 |
| C4:C5 | 1.402 |
| C5-C6 | 1.462 |
| C6=C7 | 1.346 |
| C7-C8 | 1.445 |
| C8=C9 | 1.339 |
| C9-O10 | 1.368 |
| O10-C11 | 1.373 |
| C11:C12 | 1.391 |
| C12:C13 | 1.387 |
| C13:C14 | 1.393 |
| C14:C15 | 1.388 |
| C15:C16 | 1.393 |
| C5:C17 | 1.396 |
| C17:C18 | 1.391 |
| C18:C2 | 1.391 |
| C16:C11 | 1.390 |

| angle | value (degrees) |
| --- | --- |
| C1-C2-C3 | 120.6 |
| C1-C2-C18 | 121.5 |
| C3-C2-C18 | 117.9 |
| C2-C3-C4 | 121.4 |
| C3-C4-C5 | 120.8 |
| C4-C5-C6 | 123.2 |
| C4-C5-C17 | 117.7 |
| C6-C5-C17 | 119.1 |
| C5-C6-C7 | 126.7 |
| C6-C7-C8 | 122.6 |
| C7-C8-C9 | 124.6 |
| C8-C9-O10 | 121.1 |
| C9-O10-C11 | 117.3 |
| O10-C11-C12 | 116.3 |

## Cc1ccc(/C=C\C=C/Oc2ccccc2)cc1

| bond | length (Å) |
| --- | --- |
| C1-C2 | 1.502 |
| C2:C3 | 1.393 |
| C3:C4 | 1.389 |
| C4:C5 | 1.397 |
| C5-C6 | 1.470 |
| C6=C7 | 1.347 |
| C7-C8 | 1.449 |
| C8=C9 | 1.339 |
| C9-O10 | 1.368 |
| O10-C11 | 1.373 |
| C11:C12 | 1.391 |
| C12:C13 | 1.387 |
| C13:C14 | 1.393 |
| C14:C15 | 1.388 |
| C15:C16 | 1.393 |
| C5:C17 | 1.399 |
| C17:C18 | 1.388 |
| C18:C2 | 1.396 |
| C16:C11 | 1.390 |

| angle | value (degrees) |
| --- | --- |
| C1-C2-C3 | 121.3 |
| C1-C2-C18 | 120.7 |
| C3-C2-C18 | 118.0 |
| C2-C3-C4 | 121.0 |
| C3-C4-C5 | 121.1 |
| C4-C5-C6 | 119.6 |
| C4-C5-C17 | 117.9 |
| C6-C5-C17 | 122.5 |
| C5-C6-C7 | 127.1 |
| C6-C7-C8 | 126.1 |
| C7-C8-C9 | 123.6 |
| C8-C9-O10 | 121.3 |
| C9-O10-C11 | 117.2 |
| O10-C11-C12 | 116.3 |

## Cc1ccc(/C=C\C=C\Oc2ccccc2)cc1

| bond | length (Å) |
| --- | --- |
| C1-C2 | 1.502 |
| C2:C3 | 1.395 |
| C3:C4 | 1.388 |
| C4:C5 | 1.399 |
| C5-C6 | 1.468 |
| C6=C7 | 1.347 |
| C7-C8 | 1.449 |
| C8=C9 | 1.337 |
| C9-O10 | 1.365 |
| O10-C11 | 1.373 |
| C11:C12 | 1.391 |
| C12:C13 | 1.387 |
| C13:C14 | 1.393 |
| C14:C15 | 1.388 |
| C15:C16 | 1.393 |
| C5:C17 | 1.399 |
| C17:C18 | 1.389 |
| C18:C2 | 1.394 |
| C16:C11 | 1.390 |

| angle | value (degrees) |
| --- | --- |
| C1-C2-C3 | 121.0 |
| C1-C2-C18 | 121.1 |
| C3-C2-C18 | 117.9 |
| C2-C3-C4 | 121.0 |
| C3-C4-C5 | 121.2 |
| C4-C5-C6 | 119.1 |
| C4-C5-C17 | 117.7 |
| C6-C5-C17 | 123.1 |
| C5-C6-C7 | 127.9 |
| C6-C7-C8 | 127.2 |
| C7-C8-C9 | 121.1 |
| C8-C9-O10 | 121.2 |
| C9-O10-C11 | 117.0 |
| O10-C11-C12 | 116.5 |